Relaxed molecules, computed positions (bohr). Atoms in the order of the SMILES, hydrogens last

# COC(CC1CCC1)(OC)c1cccs1

Aromatic bonds: C11:C12, C11:S15, C12:C13, C13:C14, C14:S15

C1: at (-3.620, 0.559, 4.305)
O2: at (-1.803, 1.766, 2.752)
C3: at (-1.824, 1.022, 0.192)
C4: at (-1.513, -1.824, -0.146)
C5: at (0.866, -2.889, 1.031)
C6: at (3.427, -2.696, -0.371)
C7: at (4.069, -5.358, 0.637)
C8: at (1.210, -5.788, 1.025)
O9: at (-4.152, 1.602, -0.964)
C10: at (-4.835, 4.195, -0.859)
C11: at (0.324, 2.458, -1.009)
C12: at (0.916, 2.538, -3.524)
C13: at (3.095, 4.022, -4.030)
C14: at (4.103, 5.031, -1.876)
S15: at (2.414, 4.200, 0.750)
H16: at (-5.481, 0.575, 3.424)
H17: at (-3.083, -1.388, 4.724)
H18: at (-3.676, 1.628, 6.056)
H19: at (-3.181, -2.743, 0.650)
H20: at (-1.538, -2.216, -2.171)
H21: at (1.093, -2.171, 2.954)
H22: at (4.678, -1.136, 0.098)
H23: at (3.130, -2.729, -2.410)
H24: at (5.077, -6.647, -0.606)
H25: at (5.054, -5.253, 2.442)
H26: at (0.355, -6.606, -0.663)
H27: at (0.584, -6.845, 2.675)
H28: at (-3.451, 5.373, -1.831)
H29: at (-5.012, 4.841, 1.090)
H30: at (-6.650, 4.343, -1.802)
H31: at (-0.185, 1.577, -4.949)
H32: at (3.869, 4.327, -5.892)
H33: at (5.738, 6.232, -1.704)

# COC/C=C/C=N\OC(F)(F)F

Double bonds: C4=C5, C6=N7

C4=C5 E: C3 and C6 on opposite sides
C6=N7 Z: C5 and O8 on the same side

C1: at (2.935, -0.707, 6.140)
O2: at (1.778, -0.667, 3.741)
C3: at (1.285, -3.112, 2.852)
C4: at (0.061, -3.004, 0.320)
C5: at (-0.476, -0.868, -0.919)
C6: at (-1.670, -0.979, -3.382)
N7: at (-2.311, 0.847, -4.834)
O8: at (-1.681, 3.196, -3.686)
C9: at (-2.383, 5.089, -5.273)
F10: at (-1.762, 7.226, -4.135)
F11: at (-4.847, 5.102, -5.724)
F12: at (-1.199, 4.980, -7.481)
H13: at (4.749, -1.697, 6.075)
H14: at (3.247, 1.242, 6.694)
H15: at (1.721, -1.629, 7.537)
H16: at (3.046, -4.207, 2.717)
H17: at (0.047, -4.133, 4.171)
H18: at (-0.394, -4.816, -0.521)
H19: at (-0.030, 0.947, -0.103)
H20: at (-2.117, -2.810, -4.185)

# CC(C)[C@@H]1C=C[C@@H](N)C=C1

Double bonds: C5=C6, C9=C10

C7 [C@@H]: H21, N8, C9 clockwise seen from C6

C1: at (1.422, -0.816, -5.351)
C2: at (0.356, -1.893, -2.902)
C3: at (-2.516, -1.728, -2.876)
C4: at (1.554, -0.615, -0.557)
C5: at (0.881, -2.019, 1.807)
C6: at (-0.327, -0.994, 3.767)
C7: at (-1.082, 1.739, 3.911)
N8: at (-0.079, 3.043, 6.150)
C9: at (-0.275, 3.172, 1.608)
C10: at (0.911, 2.137, -0.359)
H11: at (3.479, -0.907, -5.381)
H12: at (0.711, -1.867, -6.974)
H13: at (0.863, 1.153, -5.600)
H14: at (0.890, -3.889, -2.799)
H15: at (-3.312, -2.768, -4.465)
H16: at (-3.135, 0.232, -3.024)
H17: at (-3.299, -2.506, -1.137)
H18: at (3.605, -0.770, -0.823)
H19: at (1.402, -4.001, 1.870)
H20: at (-0.765, -2.145, 5.404)
H21: at (-3.144, 1.860, 4.069)
H22: at (1.822, 2.828, 6.195)
H23: at (-0.762, 2.236, 7.745)
H24: at (-0.656, 5.183, 1.641)
H25: at (1.461, 3.336, -1.923)

# C=C(C)[C@H]1CC[C@@H](CC)C1

Double bond: C1=C2

C7 [C@@H]: H21, C8, C10 clockwise seen from C6

C1: at (0.676, 2.361, 5.543)
C2: at (1.805, 0.457, 4.332)
C3: at (3.447, -1.407, 5.705)
C4: at (1.543, 0.016, 1.540)
C5: at (0.369, -2.575, 0.880)
C6: at (-0.829, -2.242, -1.764)
C7: at (-0.409, 0.543, -2.502)
C8: at (-2.490, 1.648, -4.145)
C9: at (-2.733, 0.331, -6.691)
C10: at (-0.086, 1.859, 0.045)
H11: at (0.910, 2.602, 7.560)
H12: at (-0.499, 3.714, 4.568)
H13: at (5.317, -1.502, 4.837)
H14: at (2.644, -3.304, 5.611)
H15: at (3.670, -0.895, 7.684)
H16: at (3.450, 0.064, 0.727)
H17: at (-1.077, -3.034, 2.276)
H18: at (1.762, -4.089, 0.925)
H19: at (-2.855, -2.631, -1.684)
H20: at (-0.029, -3.535, -3.149)
H21: at (1.383, 0.691, -3.530)
H22: at (-4.278, 1.518, -3.118)
H23: at (-2.126, 3.660, -4.441)
H24: at (-3.205, -1.661, -6.455)
H25: at (-4.201, 1.192, -7.847)
H26: at (-0.961, 0.433, -7.739)
H27: at (0.744, 3.739, -0.114)
H28: at (-1.937, 2.053, 0.949)